Conformers, computed (isolated molecules, atoms numbered as in the SMILES, hydrogens last, from a machine-learned potential, ±0.4 kJ/mol)

**C1N[C@H]2SCc3n[nH]nc3CC[C@@H]2CS1**

| conformer | shape | relative energy (kJ/mol) |
| --- | --- | --- |
| 1 | S4 on C3 equatorial; C12 on C13 equatorial | 0.0 |
| 2 | S4 on C3 equatorial; C12 on C13 equatorial | 2.7 |
| 3 | S4 on C3 equatorial; C12 on C13 equatorial | 6.8 |
| 4 | differs in other angles | 9.7 |
| 5 | S4 on C3 equatorial; C12 on C13 equatorial | 13.3 |

**C[C@H](O)[C@H](O)CN(C)C**

| conformer | shape | relative energy (kJ/mol) |
| --- | --- | --- |
| 1 | C1-C2-O3-H14 -172°; C1-C2-C4-O5 177°; C2-C4-O5-H16 -148°; C2-C4-C6-N7 162°; C4-C6-N7-C8 -163°; hydrogen bond O3-H···O5 2.22 Å; hydrogen bond O5-H···N7 2.05 Å | 0.0 |
| 2 | C1-C2-O3-H14 -76°; C1-C2-C4-O5 65°; C2-C4-O5-H16 -159°; C2-C4-C6-N7 172°; C4-C6-N7-C8 -162°; hydrogen bond O3-H···O5 2.25 Å; hydrogen bond O5-H···N7 2.17 Å | 7.6 |
| 3 | C1-C2-O3-H14 48°; C1-C2-C4-O5 -59°; C2-C4-O5-H16 -150°; C2-C4-C6-N7 167°; C4-C6-N7-C8 -163°; hydrogen bond O5-H···N7 2.09 Å | 8.9 |
| 4 | C1-C2-O3-H14 -167°; C1-C2-C4-O5 -56°; C2-C4-O5-H16 -59°; C2-C4-C6-N7 -60°; C4-C6-N7-C8 -72°; hydrogen bond O3-H···N7 1.90 Å | 11.7 |